Computed vibrations of CO[C@](C)(O)SC, C4H10O2S (isolated molecules, harmonic)

Vibrational wavenumbers, cm⁻¹: 72, 128, 143, 181, 222, 241, 274, 309, 356, 402, 410, 452, 579, 660, 745, 867, 950, 981, 985, 1071, 1119, 1157, 1185, 1190, 1231, 1352, 1373, 1429, 1467, 1472, 1486, 1490, 1496, 1502, 1530, 3024, 3054, 3062, 3094, 3144, 3145, 3151, 3154, 3166, 3803
Zero-point energy: 89.1 kcal/mol
Entropy at 298.15 K (vibrations below 60 cm^-1 counted as 60): 389.3 J/(mol K)
Rotational constants (GHz): 2.562, 1.963, 1.632